# Calculated conformers of CC(=O)[C@@H]1C[C@H]1CCl (isolated molecules, atoms numbered as in the SMILES, hydrogens last, ±0.004 eV)

{"conformer": "1", "shape": "C1-C2-C4-C5 -154°; C5-C6-C7-Cl8 146°", "relative_energy_ev": 0.000}
{"conformer": "2", "shape": "C1-C2-C4-C5 -147°; C5-C6-C7-Cl8 -82°", "relative_energy_ev": 0.028}
{"conformer": "3", "shape": "C1-C2-C4-C5 -145°; C5-C6-C7-Cl8 34°", "relative_energy_ev": 0.028}